Calculated enthalpies of isomers (isolated molecules, 298.15 K)

**C9H14N2 (±0.02 eV)**

isomer: enthalpy above the lowest of these (eV)
CN(/C=C/CC#N)CC1CC1: 2.032
N#C[C@@H]1CCC[C@@H](C2CC2)N1: 1.056
C[C@@H](CNN)c1ccccc1: 1.027
C=C(C)c1ccc(N(C)C)[nH]1: 0.993
C=C(C)c1cc(C(C)C)n[nH]1: 0.699
CCc1cnc(C(C)C)cn1: 0.000

**C4H7NO4S (±0.02 eV)**

COC(=O)CSC[N+](=O)[O-]: 2.757
CS(=O)(=O)C(=O)C(=O)CN: 1.425
CS(=O)(=O)CC(O)(O)C#N: 0.666
CS(=O)(=O)CC(=O)C(N)=O: 0.000

**C10H14O2 (±0.01 eV)**

O=C(/C=C\[C@@H](O)C1CC1)C1CC1: 0.020
O=C(/C=C/[C@@H](O)C1CC1)C1CC1: 0.000

**C14H19ClN4O3 (±0.04 eV)**

CC(=O)N(c1ncc2c(n1)[C@@H]([N+](=O)[O-])CCC[C@@H]2Cl)C(C)C: 1.286
COC(=O)c1cc(C(=O)N(C)[C@@H]2CCNCCN2)cnc1Cl: 0.000